Computed isomers of C20H32OS2 (gas phase, 298.15 K, from a machine-learned potential, ±1.4 kJ/mol)

isomer: relative enthalpy (kJ/mol)
C#C[C@H]1CCC[C@H]2[C@H](CCCC3CSCSC3)[C@@H](OCC)C[C@H]21: 0.0
C#C[C@H]1CCC[C@H]2[C@@H]1C[C@H](OCC)[C@H]2CCCC1CSCSC1: 0.7
C#C[C@H]1CCC[C@H]2[C@@H]1C[C@@H](OCC)[C@@H]2CCCC1CSCSC1: 4.4
C#C[C@H]1CCC[C@H]2[C@@H]1C[C@@H](OCC)[C@H]2CCCC1CSCSC1: 8.3